# Computed reaction thermochemistry (gas phase, 298.15 K, from a machine-learned potential, ±0.03 eV)

reaction,heat of reaction (eV),ΔG (eV)
CN(C)C1CCCC(C(=O)O)O1 + ClCl -> CN(CCl)C1CCCC(C(=O)O)O1 + Cl,-1.326,-1.292
CN(C)C1CCCC(C(=O)O)O1 + CN -> CNC(=O)C1CCCC(N(C)C)O1 + O,-0.356,-0.319
CN(C)C1CCCC(C(=O)O)O1 + CO -> COC(=O)C1CCCC(N(C)C)O1 + O,-0.132,-0.074
CN(C)C1CCCC(C(=O)O)O1 + C -> CC1CCCC(N(C)C)O1 + O=CO,0.281,0.196
CN(C)C1CCCC(C(=O)O)O1 + ClCl -> CN(C)C1(Cl)CCCC(C(=O)O)O1 + Cl,-1.524,-1.499
CN(C)C1CCCC(C(=O)O)O1 -> CN(C)C1CCCCO1 + O=C=O,-0.228,-0.693
CC(=O)Nc1ccccc1C#N + O -> CC(=O)O + N#Cc1ccccc1N,0.027,-0.028
CC(=O)Nc1ccccc1C#N + O -> CC(=O)Nc1ccccc1C(N)=O,-0.842,-0.327
CC(=O)Nc1ccccc1C#N + ClCl -> CC(=O)Nc1c(Cl)cccc1C#N + Cl,-1.032,-1.006
CC(=O)Nc1ccccc1C#N + O[N+](=O)[O-] -> CC(=O)Nc1cccc([N+](=O)[O-])c1C#N + O,-1.048,-0.974
CC(=O)Nc1ccccc1C#N + ClCl -> N#Cc1ccccc1NC(=O)CCl + Cl,-1.114,-1.061
CC(=O)Nc1ccccc1C#N + C -> CC + N#Cc1ccccc1NC=O,0.400,0.395
CC(=O)Nc1ccccc1C#N + O[N+](=O)[O-] -> CC(=O)Nc1ccc([N+](=O)[O-])cc1C#N + O,-1.246,-1.184
CC(=O)Nc1ccccc1C#N + ClCl -> CC(=O)Nc1ccc(Cl)cc1C#N + Cl,-1.208,-1.187